Reaction energies (computed, gas phase, 298.15 K, ±0.6 kcal/mol)

reaction: type, reaction enthalpy (kcal/mol)
C=CCC=NCCl + C=CC=C = ClCN=CCC1CC=CCC1: Diels-Alder reaction with 1,3-butadiene, -40.5
C=CCC=NCCl + [H][H] = CCCC=NCCl: hydrogenation of the C=C bond, -30.9
C=CCC=NCCl + Cl = ClCCCC=NCCl: addition of hydrogen chloride to the C=C bond, -15.4
C=CCC=NCCl + C = C=CC + CC=NCCl: exchange of groups with methane, 1.5
C=CCC=NCCl + ClCl = C=CCC=NC(Cl)Cl + Cl: chlorination of a saturated carbon, -28.3
C=CCC=NCCl + BrBr = ClCN=CCC(Br)CBr: addition of bromine to the C=C bond, -29.6
C=CCC=NCCl + O = CC(O)CC=NCCl: addition of water to the C=C bond, -15.8
C=CCC=NCCl + O = OCCCC=NCCl: addition of water to the C=C bond, -10.3
CC(C(=O)NCS)C(C)(C)C + C = CC(C)C(C)(C)C + O=CNCS: exchange of groups with methane, 10.7
CC(C(=O)NCS)C(C)(C)C + C = CC + CC(C)C(C)C(=O)NCS: exchange of groups with methane, 3.8
CC(C(=O)NCS)C(C)(C)C + O = CC(C(=O)O)C(C)(C)C + NCS: hydrolysis of the C(=O)-N bond, 6.2
CC(C(=O)NCS)C(C)(C)C + ClCl = CC(C)(C)C(C)(Cl)C(=O)NCS + Cl: chlorination of a saturated carbon, -30.0
CC(C(=O)NCS)C(C)(C)C + ClCl = CC(C(=O)NC(S)Cl)C(C)(C)C + Cl: chlorination of a saturated carbon, -26.9